**Proton affinities (computed, isolated molecules, 298.15 K, machine-learned potential, ±0.4 kcal/mol)**

C=CC(C)CCCO:

ion formed: atom, proton affinity (kcal/mol)
C=CC(C)CCC[OH2+]: O, 200.4

COCCN=C=S:

COCC[NH+]=C=S: N, 198.8
C[OH+]CCN=C=S: O, 194.4
COCCN=C=[SH+]: S, 193.6

CN(C)C=CCBr:

C[NH+](C)C=CCBr: N, 216.6

c1nc(C2CC2)cs1:

c1[nH+]c(C2CC2)cs1: N, 221.2

CSC(C)N:

CSC(C)[NH3+]: N, 216.5

C=CN1CC1C1CO1:

C=C[NH+]1CC1C1CO1: N, 222.1